**Reaction enthalpies from bond strengths (computed, isolated molecules, 298.15 K, bond dissociation enthalpies in kcal/mol, from a machine-learned potential, ±0.6 kcal/mol)**

C=C(c1ccc(OC)cc1)C1CC1 + [H][H] -> C1CC1 + C=Cc1ccc(OC)cc1
Broken: C-C in C=C(c1ccc(OC)cc1)C1CC1 102.1, H-H in [H][H] 104.1
Formed: C-H in C1CC1 108.7, C-H in C=Cc1ccc(OC)cc1 103.6
ΔH = 206.2 - 212.3 = -6.1 kcal/mol